Reaction enthalpies from bond strengths, computed (gas phase, 298.15 K, bond dissociation enthalpies in kcal/mol, from a machine-learned potential, ±0.6 kcal/mol):

C#CCNC(=O)C(CC)C1CC1 + O -> CCC(C(=O)O)C1CC1 + C#CCN
Broken: C-N in C#CCNC(=O)C(CC)C1CC1 97.0, O-H in O 118.6
Formed: C-O in CCC(C(=O)O)C1CC1 108.8, N-H in C#CCN 101.4
ΔH = 215.6 - 210.2 = 5.4 kcal/mol

C#CCNC(=O)C(CCc1ccccc1)C(N)=O + OO -> C#CCNC(=O)C(CCc1ccccc1)C(=O)O + NO
Broken: C-N in C#CCNC(=O)C(CCc1ccccc1)C(N)=O 100.9, O-O in OO 50.1
Formed: C-O in C#CCNC(=O)C(CCc1ccccc1)C(=O)O 109.1, N-O in NO 63.6
ΔH = 151.0 - 172.7 = -21.7 kcal/mol